**Bond dissociation enthalpy by substituent (computed, gas phase, 298.15 K, machine-learned potential, ±0.5 kcal/mol)**

substituent: molecule; product; bond dissociation enthalpy (kcal/mol)
- amino: CNC(=O)c1cccc(N)c1; C[N]C(=O)c1cccc(N)c1 + [H]; 106.0
- methylthio: CNC(=O)c1cccc(SC)c1; C[N]C(=O)c1cccc(SC)c1 + [H]; 105.9
- mercapto: CNC(=O)c1cccc(S)c1; C[N]C(=O)c1cccc(S)c1 + [H]; 105.9
- methyl: CNC(=O)c1cccc(C)c1; C[N]C(=O)c1cccc(C)c1 + [H]; 105.7
- phenyl: CNC(=O)c1cccc(-c2ccccc2)c1; C[N]C(=O)c1cccc(-c2ccccc2)c1 + [H]; 105.8
- tert-butyl: CNC(=O)c1cccc(C(C)(C)C)c1; C[N]C(=O)c1cccc(C(C)(C)C)c1 + [H]; 105.8
- hydroxymethyl: CNC(=O)c1cccc(CO)c1; C[N]C(=O)c1cccc(CO)c1 + [H]; 105.9
- carboxy: CNC(=O)c1cccc(C(=O)O)c1; C[N]C(=O)c1cccc(C(=O)O)c1 + [H]; 106.4
- aminomethyl: CNC(=O)c1cccc(CN)c1; C[N]C(=O)c1cccc(CN)c1 + [H]; 106.0
- acetoxy: CNC(=O)c1cccc(OC(C)=O)c1; C[N]C(=O)c1cccc(OC(C)=O)c1 + [H]; 105.9
- benzyl: CNC(=O)c1cccc(Cc2ccccc2)c1; C[N]C(=O)c1cccc(Cc2ccccc2)c1 + [H]; 106.1
- isopropyl: CNC(=O)c1cccc(C(C)C)c1; C[N]C(=O)c1cccc(C(C)C)c1 + [H]; 105.8
- acetyl: CNC(=O)c1cccc(C(C)=O)c1; C[N]C(=O)c1cccc(C(C)=O)c1 + [H]; 106.1
- cyano: CNC(=O)c1cccc(C#N)c1; C[N]C(=O)c1cccc(C#N)c1 + [H]; 106.1
- ethyl: CCc1cccc(C(=O)NC)c1; CCc1cccc(C(=O)[N]C)c1 + [H]; 105.8
- trifluoromethyl: CNC(=O)c1cccc(C(F)(F)F)c1; C[N]C(=O)c1cccc(C(F)(F)F)c1 + [H]; 106.1
- bromo: CNC(=O)c1cccc(Br)c1; C[N]C(=O)c1cccc(Br)c1 + [H]; 106.0
- H: CNC(=O)c1ccccc1; C[N]C(=O)c1ccccc1 + [H]; 105.8
- formyl: CNC(=O)c1cccc(C=O)c1; C[N]C(=O)c1cccc(C=O)c1 + [H]; 106.3
- methoxy: CNC(=O)c1cccc(OC)c1; C[N]C(=O)c1cccc(OC)c1 + [H]; 105.9
- vinyl: C=Cc1cccc(C(=O)NC)c1; C=Cc1cccc(C(=O)[N]C)c1 + [H]; 105.8
- methylsulfonyl: CNC(=O)c1cccc(S(C)(=O)=O)c1; C[N]C(=O)c1cccc(S(C)(=O)=O)c1 + [H]; 106.5
- dimethylamino: CNC(=O)c1cccc(N(C)C)c1; C[N]C(=O)c1cccc(N(C)C)c1 + [H]; 105.9
- acetamido: CNC(=O)c1cccc(NC(C)=O)c1; C[N]C(=O)c1cccc(NC(C)=O)c1 + [H]; 106.2
- methoxycarbonyl: CNC(=O)c1cccc(C(=O)OC)c1; C[N]C(=O)c1cccc(C(=O)OC)c1 + [H]; 106.3
- nitro: CNC(=O)c1cccc([N+](=O)[O-])c1; C[N]C(=O)c1cccc([N+](=O)[O-])c1 + [H]; 106.7
- hydroxy: CNC(=O)c1cccc(O)c1; C[N]C(=O)c1cccc(O)c1 + [H]; 106.0
- cyclopropyl: CNC(=O)c1cccc(C2CC2)c1; C[N]C(=O)c1cccc(C2CC2)c1 + [H]; 105.8
- carbamoyl: CNC(=O)c1cccc(C(N)=O)c1; C[N]C(=O)c1cccc(C(N)=O)c1 + [H]; 106.1
- ethynyl: C#Cc1cccc(C(=O)NC)c1; C#Cc1cccc(C(=O)[N]C)c1 + [H]; 106.0
- chloro: CNC(=O)c1cccc(Cl)c1; C[N]C(=O)c1cccc(Cl)c1 + [H]; 105.9
- fluoro: CNC(=O)c1cccc(F)c1; C[N]C(=O)c1cccc(F)c1 + [H]; 105.9